Distorted molecules: computed positions (Å) and forces (meV/Å, ±9); atoms in the order of the SMILES, hydrogens last

C=C(C)CC(=O)/C=C(\O)C(F)F:

Energy above the relaxed shape: 1432 meV

atom  x (Å)   y (Å)   z (Å)   Fx (meV/Å)  Fy (meV/Å)  Fz (meV/Å)
C1    1.847   2.175   -0.278  1576        1053        -1322
C2    1.205   1.590   0.690   -3260       -1332       1191
C3    1.799   0.701   1.687   1101        -84         2978
C4    -0.350  1.654   0.830   2545        -4648       -4315
C5    -1.025  0.205   0.615   -395        693         1017
O6    -1.819  -0.297  1.479   1968        1673        -1618
C7    -0.728  -0.450  -0.661  -1233       -682        1438
C8    -1.323  -1.651  -0.878  123         164         2382
O9    -2.160  -2.240  0.034   981         -711        -2859
C10   -0.984  -2.474  -2.071  -6059       250         -1253
F11   -0.369  -3.559  -1.794  2225        -2401       930
F12   -0.359  -1.789  -3.007  1089        777         -597
H13   2.938   2.131   -0.359  -418        -179        92
H14   1.368   2.790   -1.022  -247        81          -9
H15   1.560   1.018   2.772   403         -68         -1618
H16   1.547   -0.348  1.741   -973        -311        -742
H17   2.872   0.617   1.598   484         524         12
H18   -0.681  1.929   1.695   -1592       1993        5205
H19   -0.749  2.208   0.048   -756        1330        -1334
H20   -0.040  -0.066  -1.365  489         485         -422
H21   -2.262  -1.647  0.797   260         753         355
H22   -2.027  -2.803  -2.508  1691        641         489

C=CC/N=C/S:

Energy above the relaxed shape: 966 meV

atom  x (Å)   y (Å)   z (Å)   Fx (meV/Å)  Fy (meV/Å)  Fz (meV/Å)
C1    0.053   -0.283  -1.935  -1770       -6855       -3956
C2    0.230   0.823   -1.350  496         5535        51
C3    0.016   1.110   0.065   -2695       -840        1122
N4    -0.543  -0.089  0.778   1231        507         755
C5    0.206   -0.599  1.697   1386        1811        -1341
S6    -0.227  -1.967  2.618   -280        -797        583
H7    -0.353  -1.317  -1.436  1281        2909        -935
H8    0.121   -0.383  -3.107  50          304         2524
H9    0.436   1.792   -1.959  -71         -1868       904
H10   0.887   1.466   0.509   1801        505         973
H11   -0.735  1.936   0.194   497         -741        -278
H12   1.294   -0.228  1.945   -1976       -512        -403
H13   -1.436  -2.126  2.059   51          42          1